Calculated positions (Å) and forces (eV/Å, ±0.009), distorted molecules. Atoms in the order of the SMILES, hydrogens last

## N#CC=C=CCC(F)F

Energy above the relaxed shape: 0.180 eV

N1: at (-2.609, -3.202, -0.385); force (0.069, 2.026, 0.709)
C2: at (-2.493, -2.103, 0.025); force (0.326, -2.571, -0.952)
C3: at (-2.297, -0.802, 0.541); force (-0.606, 0.591, 0.520)
C4: at (-1.143, -0.218, 0.753); force (-0.575, -0.861, -0.650)
C5: at (0.041, 0.280, 0.817); force (1.162, 0.974, 1.263)
C6: at (0.676, 1.120, -0.246); force (-0.244, -0.154, -1.037)
C7: at (1.986, 0.496, -0.649); force (1.215, 0.649, -0.726)
F8: at (2.575, 1.270, -1.638); force (-0.397, -0.245, 0.662)
F9: at (2.873, 0.457, 0.393); force (-0.462, 0.270, -0.100)
H10: at (-3.200, -0.298, 0.845); force (-0.196, 0.197, 0.021)
H11: at (0.602, 0.195, 1.762); force (-0.266, -0.125, -0.492)
H12: at (0.009, 1.171, -1.143); force (0.667, -0.031, 0.705)
H13: at (0.918, 2.141, 0.065); force (-0.226, -0.177, 0.195)
H14: at (1.969, -0.499, -1.048); force (-0.464, -0.544, -0.120)

## C[S@](=O)C#CCCN

Energy above the relaxed shape: 0.329 eV

C1: at (-1.572, -2.752, 1.015); force (-2.474, -0.434, -0.987)
S2: at (-1.111, -2.365, -0.701); force (-1.227, -1.476, 0.360)
O3: at (0.151, -3.063, -0.929); force (0.879, -0.071, -0.255)
C4: at (-0.887, -0.726, -0.434); force (0.462, 1.121, 0.117)
C5: at (-0.666, 0.465, -0.442); force (0.368, 1.551, 0.289)
C6: at (-0.287, 1.935, -0.372); force (-1.042, -1.906, 0.567)
C7: at (1.168, 2.093, -0.609); force (1.451, 0.255, 1.997)
N8: at (1.925, 1.389, 0.473); force (1.089, 1.004, -0.495)
H9: at (-2.517, -2.168, 1.226); force (1.139, -0.614, 0.011)
H10: at (-1.793, -3.843, 1.071); force (0.173, 0.822, -0.219)
H11: at (-0.768, -2.517, 1.643); force (1.039, 0.512, 0.901)
H12: at (-0.848, 2.437, -1.133); force (-0.424, 0.488, -0.300)
H13: at (-0.532, 2.315, 0.629); force (-0.100, -0.096, -0.365)
H14: at (1.452, 1.710, -1.541); force (0.233, -0.340, -1.636)
H15: at (1.437, 3.157, -0.541); force (-0.119, -0.338, -0.125)
H16: at (2.946, 1.548, 0.313); force (-1.280, -0.162, 0.250)
H17: at (1.803, 0.394, 0.385); force (-0.166, -0.315, -0.111)

## FC(F)(F)[C@H]1CC[C@@H]1C1CC1

Energy above the relaxed shape: 2.784 eV

F1: at (3.440, 0.898, 0.476); force (-1.289, -1.145, -1.669)
C2: at (2.323, 0.117, 0.129); force (0.344, 0.837, 0.102)
F3: at (2.268, -0.750, 1.139); force (-0.402, -0.144, -0.461)
F4: at (2.477, -0.623, -1.042); force (0.770, 1.333, 1.724)
C5: at (1.048, 0.984, 0.008); force (0.904, -6.685, 6.307)
C6: at (0.818, 1.784, -1.067); force (-1.546, 6.476, -4.800)
C7: at (-0.781, 1.330, -1.110); force (3.453, -0.684, -1.001)
C8: at (-0.166, 0.089, -0.335); force (-3.744, 2.048, 1.241)
C9: at (-1.169, -0.509, 0.658); force (1.187, 2.606, 2.320)
C10: at (-2.085, -1.647, 0.356); force (0.217, 2.386, 5.162)
C11: at (-0.783, -1.778, 1.297); force (-0.035, -2.310, -5.655)
H12: at (0.808, 1.220, 1.066); force (0.481, 1.150, -0.670)
H13: at (1.369, 1.448, -1.987); force (-0.705, 0.335, 0.835)
H14: at (1.051, 2.923, -0.877); force (-0.455, -2.035, -0.758)
H15: at (-1.339, 1.898, -0.415); force (-0.659, 0.763, 0.431)
H16: at (-1.241, 1.234, -2.116); force (0.237, -0.062, 0.886)
H17: at (0.054, -0.667, -0.952); force (1.204, -2.658, -2.684)
H18: at (-1.541, 0.278, 1.444); force (0.488, -1.447, -1.627)
H19: at (-2.112, -2.006, -0.553); force (0.370, -2.017, -4.426)
H20: at (-3.079, -1.601, 0.818); force (0.625, -0.027, 0.040)
H21: at (-0.971, -2.123, 2.204); force (-0.941, -0.548, 4.177)
H22: at (-0.099, -2.544, 0.787); force (-0.503, 1.825, 0.526)